## Computed electron affinities of radicals (gas phase, 298.15 K, machine-learned potential, ±0.5 kcal/mol)

| radical | anion | electron affinity (kcal/mol) |
| --- | --- | --- |
| CCCC(Br)CC[O] | CCCC(Br)CC[O-] | 51.5 |